# Conformers (calculated, isolated molecules, atoms numbered as in the SMILES, hydrogens last, ±0.4 kJ/mol)

## CCNC(=O)[C@@H](N)c1ccc(N)cc1

| conformer | shape | energy above the lowest (kJ/mol) |
| --- | --- | --- |
| 1 | C1-C2-N3-C4 80°; C2-N3-C4-O5 8°; N3-C4-C6-N7 -23°; C4-C6-N7-H22 -72°; C4-C6-C8-C9 84° | 0.00 |
| 2 | C1-C2-N3-C4 80°; C2-N3-C4-O5 1°; N3-C4-C6-N7 -145°; C4-C6-N7-H22 -39°; C4-C6-C8-C9 95° | 1.78 |
| 3 | C1-C2-N3-C4 169°; C2-N3-C4-O5 -2°; N3-C4-C6-N7 -147°; C4-C6-N7-H22 -39°; C4-C6-C8-C9 97° | 3.17 |
| 4 | C1-C2-N3-C4 -81°; C2-N3-C4-O5 -5°; N3-C4-C6-N7 -173°; C4-C6-N7-H22 89°; C4-C6-C8-C9 127° | 6.12 |
| 5 | C1-C2-N3-C4 -81°; C2-N3-C4-O5 -6°; N3-C4-C6-N7 10°; C4-C6-N7-H22 86°; C4-C6-C8-C9 139° | 6.38 |

## CCNC(=O)[C@@H](N)c1ccc(OC)cc1

| conformer | shape | energy above the lowest (kJ/mol) |
| --- | --- | --- |
| 1 | C1-C2-N3-C4 81°; C2-N3-C4-O5 8°; N3-C4-C6-N7 -22°; C4-C6-N7-H23 170°; C4-C6-C8-C9 84° | 0.00 |
| 2 | C1-C2-N3-C4 80°; C2-N3-C4-O5 7°; N3-C4-C6-N7 -22°; C4-C6-N7-H23 171°; C4-C6-C8-C9 80° | 0.25 |
| 3 | C1-C2-N3-C4 83°; C2-N3-C4-O5 2°; N3-C4-C6-N7 -142°; C4-C6-N7-H23 -158°; C4-C6-C8-C9 -83° | 2.37 |
| 4 | C1-C2-N3-C4 -79°; C2-N3-C4-O5 -10°; N3-C4-C6-N7 153°; C4-C6-N7-H23 30°; C4-C6-C8-C9 120°; hydrogen bond N7-H···O5 2.18 Å | 6.33 |
| 5 | C1-C2-N3-C4 82°; C2-N3-C4-O5 -2°; N3-C4-C6-N7 152°; C4-C6-N7-H23 32°; C4-C6-C8-C9 124° | 7.57 |

## CN(C)[C@@H](N)C(=O)NCC(=O)O

| conformer | shape | energy above the lowest (kJ/mol) |
| --- | --- | --- |
| 1 | C1-N2-C4-N5 -54°; N2-C4-N5-H20 131°; N2-C4-C6-O7 -144°; C4-C6-N8-C9 -175°; C6-N8-C9-C10 77°; hydrogen bond N5-H···O7 2.15 Å | 0.00 |
| 2 | C1-N2-C4-N5 -52°; N2-C4-N5-H20 -104°; N2-C4-C6-O7 -146°; C4-C6-N8-C9 176°; C6-N8-C9-C10 76°; hydrogen bond N5-H···O7 2.16 Å; hydrogen bond O12-H···O7 1.78 Å | 1.80 |
| 3 | C1-N2-C4-N5 71°; N2-C4-N5-H20 -102°; N2-C4-C6-O7 -150°; C4-C6-N8-C9 167°; C6-N8-C9-C10 -85°; hydrogen bond N5-H···O7 2.15 Å | 4.31 |
| 4 | C1-N2-C4-N5 -71°; N2-C4-N5-H20 -42°; N2-C4-C6-O7 73°; C4-C6-N8-C9 179°; C6-N8-C9-C10 -75°; hydrogen bond O12-H···O7 1.76 Å | 7.03 |
| 5 | C1-N2-C4-N5 162°; N2-C4-N5-H20 -44°; N2-C4-C6-O7 73°; C4-C6-N8-C9 172°; C6-N8-C9-C10 -99° | 10.58 |

## CN(C)[C@@H](N)C(=O)NC[C@H]1CO1

| conformer | shape | energy above the lowest (kJ/mol) |
| --- | --- | --- |
| 1 | C1-N2-C4-N5 -53°; N2-C4-N5-H20 -103°; N2-C4-C6-O7 -148°; C4-C6-N8-C9 175°; C6-N8-C9-C10 -100°; hydrogen bond N5-H···O7 2.13 Å | 0.00 |
| 2 | C1-N2-C4-N5 -53°; N2-C4-N5-H20 -106°; N2-C4-C6-O7 -144°; C4-C6-N8-C9 -178°; C6-N8-C9-C10 80°; hydrogen bond N5-H···O7 2.13 Å | 2.18 |
| 3 | C1-N2-C4-N5 162°; N2-C4-N5-H20 -46°; N2-C4-C6-O7 74°; C4-C6-N8-C9 170°; C6-N8-C9-C10 -82° | 6.32 |
| 4 | C1-N2-C4-N5 -71°; N2-C4-N5-H20 -45°; N2-C4-C6-O7 74°; C4-C6-N8-C9 174°; C6-N8-C9-C10 -82° | 8.25 |